Proton affinities (computed, isolated molecules, 298.15 K, from a machine-learned potential, ±1.8 kJ/mol):

Nc1cnc(N)cn1

ion formed	atom	proton affinity (kJ/mol)
Nc1c[nH+]c(N)cn1	N	923
Nc1cnc([NH3+])cn1	N	882

CC(=O)CN=C=S

ion formed	atom	proton affinity (kJ/mol)
CC(=O)C[NH+]=C=S	N	826
CC(=O)CN=C=[SH+]	S	799

O=C(O)C1CSC(F)S1

ion formed	atom	proton affinity (kJ/mol)
OC(=[OH+])C1CSC(F)S1	O	814
O=C(O)C1C[SH+]C(F)S1	S	796
O=C(O)C1CSC(F)[SH+]1	S	792
O=C([OH2+])C1CSC(F)S1	O	738

NC(=O)CC[SiH3]

ion formed	atom	proton affinity (kJ/mol)
NC(=[OH+])CC[SiH3]	O	877

NCC1COO1

ion formed	atom	proton affinity (kJ/mol)
[NH3+]CC1COO1	N	902

NCN1C=CCC1

ion formed	atom	proton affinity (kJ/mol)
NC[NH+]1C=CCC1	N	951
[NH3+]CN1C=CCC1	N	917

CCCc1ccsn1

ion formed	atom	proton affinity (kJ/mol)
CCCc1ccs[nH+]1	N	908